**Calculated torsional profiles of COC(=O)c1cc(=O)c2ccccc2o1 (gas phase, the rest relaxed at each angle, atoms numbered as in the SMILES, hydrogens last, ±0.1 kcal/mol)**

O2-C3-C5-C6 angle (degrees)  torsional energy (kcal/mol)
0                            0.0
30                           0.8
60                           3.1
90                           4.8
120                          3.2
150                          0.9
180                          0.0
210                          0.9
240                          3.2
270                          4.8
300                          3.1
330                          0.8